# Electron affinities of radicals, calculated (gas phase, 298.15 K, from a machine-learned potential, ±0.5 kcal/mol)

| radical | anion | electron affinity (kcal/mol) |
| --- | --- | --- |
| C1CC1C1[N]C1C1CO1 | C1CC1C1[N-]C1C1CO1 | 33.8 |
| CN(C)C[N]C(=O)OCN | CN(C)C[N-]C(=O)OCN | 64.0 |
| [CH2]C(=O)CC(O)c1ccc(F)cc1 | [CH2-]C(=O)CC(O)c1ccc(F)cc1 | 59.7 |
| CC(=O)[CH]C(O)c1ccc(F)cc1 | CC(=O)[CH-]C(O)c1ccc(F)cc1 | 57.5 |
| CC(=O)CC([O])c1ccc(F)cc1 | CC(=O)CC([O-])c1ccc(F)cc1 | 65.9 |
| [O]CC1CN=NN1 | [O-]CC1CN=NN1 | 58.5 |
| OCC1CN=N[N]1 | OCC1CN=N[N-]1 | 55.2 |
| NC[C](O)C(=O)Cc1ccc(C(F)(F)F)cc1 | NC[C-](O)C(=O)Cc1ccc(C(F)(F)F)cc1 | 45.4 |
| NCC([O])C(=O)Cc1ccc(C(F)(F)F)cc1 | NCC([O-])C(=O)Cc1ccc(C(F)(F)F)cc1 | 69.2 |
| NCC(O)C(=O)[CH]c1ccc(C(F)(F)F)cc1 | NCC(O)C(=O)[CH-]c1ccc(C(F)(F)F)cc1 | 68.6 |
| O=C1[N]CC1Cl | O=C1[N-]CC1Cl | 74.0 |
| O=C1NC[C]1Cl | O=C1NC[C-]1Cl | 45.0 |